## Calculated electron affinities of radicals (isolated molecules, 298.15 K, from a machine-learned potential, ±0.02 eV)

radical: anion; electron affinity (eV)
- [NH]Cc1cscc1Br: [NH-]Cc1cscc1Br; 1.205
- [NH]Cc1cscc1C(F)(F)F: [NH-]Cc1cscc1C(F)(F)F; 1.170
- [NH]Cc1cscc1C1CC1: [NH-]Cc1cscc1C1CC1; 1.101
- [NH]Cc1cscc1CN: [NH-]Cc1cscc1CN; 1.425
- NCc1cscc1C[O]: NCc1cscc1C[O-]; 2.540
- [NH]Cc1cscc1Cc1ccccc1: [NH-]Cc1cscc1Cc1ccccc1; 1.275
- [NH]Cc1cscc1F: [NH-]Cc1cscc1F; 1.119